Calculated heats of reaction (isolated molecules, 298.15 K, from a machine-learned potential, ±3 kJ/mol)

{"reaction": "CC(CC1CC1)OC(=O)CC(F)(F)F + ClCl -> O=C(CC(F)(F)F)OC(CCl)CC1CC1 + Cl", "type": "chlorination of a saturated carbon", "heat_of_reaction_kj_per_mol": -111, "gibbs_energy_of_reaction_kj_per_mol": -109}
{"reaction": "CC(CC1CC1)OC(=O)CC(F)(F)F + O -> CC(O)CC1CC1 + O=C(O)CC(F)(F)F", "type": "hydrolysis of the C(=O)-O bond", "heat_of_reaction_kj_per_mol": 20, "gibbs_energy_of_reaction_kj_per_mol": 12}
{"reaction": "CC(CC1CC1)OC(=O)CC(F)(F)F + C -> CC + O=C(CC(F)(F)F)OCCC1CC1", "type": "exchange of groups with methane", "heat_of_reaction_kj_per_mol": 29, "gibbs_energy_of_reaction_kj_per_mol": 24}
{"reaction": "CC(CC1CC1)OC(=O)CC(F)(F)F + [H][H] -> CCCCC(C)OC(=O)CC(F)(F)F", "type": "opening of the three-membered ring with hydrogen", "heat_of_reaction_kj_per_mol": -150, "gibbs_energy_of_reaction_kj_per_mol": -116}
{"reaction": "CC(CC1CC1)OC(=O)CC(F)(F)F + [H][H] -> CC(C)CC(C)OC(=O)CC(F)(F)F", "type": "opening of the three-membered ring with hydrogen", "heat_of_reaction_kj_per_mol": -157, "gibbs_energy_of_reaction_kj_per_mol": -123}
{"reaction": "CC(CC1CC1)OC(=O)CC(F)(F)F + C -> CCC(=O)OC(C)CC1CC1 + FC(F)F", "type": "exchange of groups with methane", "heat_of_reaction_kj_per_mol": 23, "gibbs_energy_of_reaction_kj_per_mol": 13}
{"reaction": "CC(CC1CC1)OC(=O)CC(F)(F)F + ClCl -> CC(OC(=O)CC(F)(F)F)C(Cl)C1CC1 + Cl", "type": "chlorination of a saturated carbon", "heat_of_reaction_kj_per_mol": -125, "gibbs_energy_of_reaction_kj_per_mol": -121}
{"reaction": "CCC=CCBr + Cl -> CCC(Cl)CCBr", "type": "addition of hydrogen chloride to the C=C bond", "heat_of_reaction_kj_per_mol": -69, "gibbs_energy_of_reaction_kj_per_mol": -22}
{"reaction": "CCC=CCBr + ClCl -> ClCCC=CCBr + Cl", "type": "chlorination of a saturated carbon", "heat_of_reaction_kj_per_mol": -119, "gibbs_energy_of_reaction_kj_per_mol": -115}
{"reaction": "CCC=CCBr + Cl -> CCC=CCCl + Br", "type": "exchange of bromine for chlorine", "heat_of_reaction_kj_per_mol": 11, "gibbs_energy_of_reaction_kj_per_mol": 11}
{"reaction": "CCC=CCBr + O -> CCC(O)CCBr", "type": "addition of water to the C=C bond", "heat_of_reaction_kj_per_mol": -47, "gibbs_energy_of_reaction_kj_per_mol": 1}
{"reaction": "CCC=CCBr + C -> CBr + CC=CCC", "type": "exchange of groups with methane", "heat_of_reaction_kj_per_mol": 17, "gibbs_energy_of_reaction_kj_per_mol": 12}
{"reaction": "CCC=CCBr + N -> CCC=CCN + Br", "type": "exchange of bromine for amino", "heat_of_reaction_kj_per_mol": 25, "gibbs_energy_of_reaction_kj_per_mol": 27}
{"reaction": "CCC=CCBr + [H][H] -> CCCCCBr", "type": "hydrogenation of the C=C bond", "heat_of_reaction_kj_per_mol": -119, "gibbs_energy_of_reaction_kj_per_mol": -82}
{"reaction": "CCC=CCBr + ClCl -> CCC=CC(Cl)Br + Cl", "type": "chlorination of a saturated carbon", "heat_of_reaction_kj_per_mol": -109, "gibbs_energy_of_reaction_kj_per_mol": -106}
{"reaction": "CC(C)(C)c1cc(S)no1 + O[N+](=O)[O-] -> CC(C)(C)c1onc(S)c1[N+](=O)[O-] + O", "type": "nitration of the aromatic ring with nitric acid", "heat_of_reaction_kj_per_mol": -97, "gibbs_energy_of_reaction_kj_per_mol": -87}
{"reaction": "CC(C)(C)c1cc(S)no1 + ClCl -> CC(C)(CCl)c1cc(S)no1 + Cl", "type": "chlorination of a saturated carbon", "heat_of_reaction_kj_per_mol": -116, "gibbs_energy_of_reaction_kj_per_mol": -114}
{"reaction": "CC(C)(C)c1cc(S)no1 + ClCl -> CC(C)(C)c1onc(S)c1Cl + Cl", "type": "chlorination of the aromatic ring", "heat_of_reaction_kj_per_mol": -100, "gibbs_energy_of_reaction_kj_per_mol": -97}
{"reaction": "CC(C)(C)c1cc(S)no1 + C -> CC(C)C + Cc1cc(S)no1", "type": "exchange of groups with methane", "heat_of_reaction_kj_per_mol": 19, "gibbs_energy_of_reaction_kj_per_mol": 10}
{"reaction": "CC(C)c1ccc(O)nn1 + ClCl -> CC(CCl)c1ccc(O)nn1 + Cl", "type": "chlorination of a saturated carbon", "heat_of_reaction_kj_per_mol": -122, "gibbs_energy_of_reaction_kj_per_mol": -120}
{"reaction": "CC(C)c1ccc(O)nn1 + ClCl -> CC(C)c1nnc(O)cc1Cl + Cl", "type": "chlorination of the aromatic ring", "heat_of_reaction_kj_per_mol": -118, "gibbs_energy_of_reaction_kj_per_mol": -115}
{"reaction": "CC(C)c1ccc(O)nn1 + O[N+](=O)[O-] -> CC(C)c1nnc(O)cc1[N+](=O)[O-] + O", "type": "nitration of the aromatic ring with nitric acid", "heat_of_reaction_kj_per_mol": -98, "gibbs_energy_of_reaction_kj_per_mol": -92}
{"reaction": "CC(C)c1ccc(O)nn1 + C -> CCC + Cc1ccc(O)nn1", "type": "exchange of groups with methane", "heat_of_reaction_kj_per_mol": 16, "gibbs_energy_of_reaction_kj_per_mol": 7}
{"reaction": "CC(C)c1ccc(O)nn1 + ClCl -> CC(C)c1cc(Cl)c(O)nn1 + Cl", "type": "chlorination of the aromatic ring", "heat_of_reaction_kj_per_mol": -113, "gibbs_energy_of_reaction_kj_per_mol": -110}
{"reaction": "CC(C)c1ccc(O)nn1 + O[N+](=O)[O-] -> CC(C)c1cc([N+](=O)[O-])c(O)nn1 + O", "type": "nitration of the aromatic ring with nitric acid", "heat_of_reaction_kj_per_mol": -99, "gibbs_energy_of_reaction_kj_per_mol": -92}
{"reaction": "CC(C)c1ccc(O)nn1 + ClCl -> CC(C)(Cl)c1ccc(O)nn1 + Cl", "type": "chlorination of a saturated carbon", "heat_of_reaction_kj_per_mol": -132, "gibbs_energy_of_reaction_kj_per_mol": -127}
{"reaction": "CC(C)(C)C1CC(C(N)=O)C(=O)O1 + O -> CC(C)(C)C1CC(C(=O)O)C(=O)O1 + N", "type": "hydrolysis of the C(=O)-N bond", "heat_of_reaction_kj_per_mol": 17, "gibbs_energy_of_reaction_kj_per_mol": 18}
{"reaction": "CC(C)(C)C1CC(C(N)=O)C(=O)O1 + ClCl -> CC(C)(CCl)C1CC(C(N)=O)C(=O)O1 + Cl", "type": "chlorination of a saturated carbon", "heat_of_reaction_kj_per_mol": -119, "gibbs_energy_of_reaction_kj_per_mol": -115}
{"reaction": "CC(C)(C)C1CC(C(N)=O)C(=O)O1 + ClCl -> CC(C)(C)C1OC(=O)C(C(N)=O)C1Cl + Cl", "type": "chlorination of a saturated carbon", "heat_of_reaction_kj_per_mol": -117, "gibbs_energy_of_reaction_kj_per_mol": -114}
{"reaction": "CC(C)(C)C1CC(C(N)=O)C(=O)O1 + C -> CC + CC(C)C1CC(C(N)=O)C(=O)O1", "type": "exchange of groups with methane", "heat_of_reaction_kj_per_mol": 19, "gibbs_energy_of_reaction_kj_per_mol": 14}
{"reaction": "CC(C)(C)C1CC(C(N)=O)C(=O)O1 + C -> CC1CC(C(C)(C)C)OC1=O + NC=O", "type": "exchange of groups with methane", "heat_of_reaction_kj_per_mol": 41, "gibbs_energy_of_reaction_kj_per_mol": 29}
{"reaction": "C=CCNS(=O)(=O)CC + C -> C=C + CCNS(=O)(=O)CC", "type": "exchange of groups with methane", "heat_of_reaction_kj_per_mol": 18, "gibbs_energy_of_reaction_kj_per_mol": 15}
{"reaction": "C=CCNS(=O)(=O)CC + O -> CCS(=O)(=O)NCC(C)O", "type": "addition of water to the C=C bond", "heat_of_reaction_kj_per_mol": -60, "gibbs_energy_of_reaction_kj_per_mol": -9}
{"reaction": "C=CCNS(=O)(=O)CC + Br -> CCS(=O)(=O)NCCCBr", "type": "addition of hydrogen bromide to the C=C bond", "heat_of_reaction_kj_per_mol": -77, "gibbs_energy_of_reaction_kj_per_mol": -29}
{"reaction": "C=CCNS(=O)(=O)CC + C=CC=C -> CCS(=O)(=O)NCC1CC=CCC1", "type": "Diels-Alder reaction with 1,3-butadiene", "heat_of_reaction_kj_per_mol": -168, "gibbs_energy_of_reaction_kj_per_mol": -104}
{"reaction": "C=CCNS(=O)(=O)CC + ClCl -> C=CC(Cl)NS(=O)(=O)CC + Cl", "type": "chlorination of a saturated carbon", "heat_of_reaction_kj_per_mol": -133, "gibbs_energy_of_reaction_kj_per_mol": -128}
{"reaction": "C=CCNS(=O)(=O)CC + Cl -> CCS(=O)(=O)NCC(C)Cl", "type": "addition of hydrogen chloride to the C=C bond", "heat_of_reaction_kj_per_mol": -81, "gibbs_energy_of_reaction_kj_per_mol": -34}
{"reaction": "C=CCNS(=O)(=O)CC + [H][H] -> CCCNS(=O)(=O)CC", "type": "hydrogenation of the C=C bond", "heat_of_reaction_kj_per_mol": -129, "gibbs_energy_of_reaction_kj_per_mol": -93}
{"reaction": "C=CCNS(=O)(=O)CC + BrBr -> CCS(=O)(=O)NCC(Br)CBr", "type": "addition of bromine to the C=C bond", "heat_of_reaction_kj_per_mol": -127, "gibbs_energy_of_reaction_kj_per_mol": -76}
{"reaction": "CSCC(N)=S + C -> CCSC + NC=S", "type": "exchange of groups with methane", "heat_of_reaction_kj_per_mol": 41, "gibbs_energy_of_reaction_kj_per_mol": 31}
{"reaction": "CSCC(N)=S + OO -> CS(=O)CC(N)=S + O", "type": "oxidation of the sulfur atom with hydrogen peroxide", "heat_of_reaction_kj_per_mol": -227, "gibbs_energy_of_reaction_kj_per_mol": -219}
{"reaction": "CSCC(N)=S + ClCl -> CSC(Cl)C(N)=S + Cl", "type": "chlorination of a saturated carbon", "heat_of_reaction_kj_per_mol": -105, "gibbs_energy_of_reaction_kj_per_mol": -104}
{"reaction": "CSCC(N)=S + ClCl -> NC(=S)CSCCl + Cl", "type": "chlorination of a saturated carbon", "heat_of_reaction_kj_per_mol": -109, "gibbs_energy_of_reaction_kj_per_mol": -106}
{"reaction": "CN(C)c1nc(C(=O)O)cs1 + CN -> CNC(=O)c1csc(N(C)C)n1 + O", "type": "condensation of the acid with methylamine", "heat_of_reaction_kj_per_mol": -40, "gibbs_energy_of_reaction_kj_per_mol": -38}
{"reaction": "CN(C)c1nc(C(=O)O)cs1 -> CN(C)c1nccs1 + O=C=O", "type": "loss of carbon dioxide", "heat_of_reaction_kj_per_mol": -14, "gibbs_energy_of_reaction_kj_per_mol": -59}
{"reaction": "CN(C)c1nc(C(=O)O)cs1 + ClCl -> CN(C)c1nc(C(=O)O)c(Cl)s1 + Cl", "type": "chlorination of the aromatic ring", "heat_of_reaction_kj_per_mol": -93, "gibbs_energy_of_reaction_kj_per_mol": -91}
{"reaction": "CN(C)c1nc(C(=O)O)cs1 + O[N+](=O)[O-] -> CN(C)c1nc(C(=O)O)c([N+](=O)[O-])s1 + O", "type": "nitration of the aromatic ring with nitric acid", "heat_of_reaction_kj_per_mol": -79, "gibbs_energy_of_reaction_kj_per_mol": -73}
{"reaction": "CN(C)c1nc(C(=O)O)cs1 + ClCl -> CN(CCl)c1nc(C(=O)O)cs1 + Cl", "type": "chlorination of a saturated carbon", "heat_of_reaction_kj_per_mol": -128, "gibbs_energy_of_reaction_kj_per_mol": -124}
{"reaction": "CN(C)c1nc(C(=O)O)cs1 + CO -> COC(=O)c1csc(N(C)C)n1 + O", "type": "esterification with methanol", "heat_of_reaction_kj_per_mol": -13, "gibbs_energy_of_reaction_kj_per_mol": -9}
{"reaction": "CN(C)c1nc(C(=O)O)cs1 + C -> Cc1csc(N(C)C)n1 + O=CO", "type": "exchange of groups with methane", "heat_of_reaction_kj_per_mol": 35, "gibbs_energy_of_reaction_kj_per_mol": 26}